Computed electron affinities of radicals (gas phase, 298.15 K, ±0.5 kcal/mol):

radical: anion | electron affinity (kcal/mol)
CC(C)C1=C[C]1C=O: CC(C)C1=C[C-]1C=O | 15.8